Isomers, computed (gas phase, 298.15 K):

C12H14N2 (±0.01 eV):

| isomer | enthalpy above the lowest of these (eV) |
| --- | --- |
| CN(/C=C/CC#N)Cc1ccccc1 | 0.000 |
| CN(/C=C\CC#N)Cc1ccccc1 | 0.179 |

C12H13N5 (±0.012 eV):

| isomer | enthalpy above the lowest of these (eV) |
| --- | --- |
| C(=N\[C@@H]1CCCN1)/c1ccc2nnncc2c1 | 0.000 |
| C(=N/[C@@H]1CCCN1)/c1ccc2nnncc2c1 | 0.262 |

C13H26N2OS (±0.012 eV):

| isomer | enthalpy above the lowest of these (eV) |
| --- | --- |
| N[C@H]1CC[C@@H](NC[C@@]2(CCO)CCCS2)CC1 | 0.000 |
| N[C@H]1CC[C@H](NC[C@@]2(CCO)CCCS2)CC1 | 0.147 |

C16H27N2OP (±0.04 eV):

| isomer | enthalpy above the lowest of these (eV) |
| --- | --- |
| CP(C)c1nc[nH]c1CO[C@@]1(C)CCC[C@H]2CCC[C@@H]21 | 0.000 |
| C[P@@](CCO)c1ccccc1C[C@@H]1CC[C@@H](CN)NC1 | 0.239 |

C6H5FO (±0.008 eV):

| isomer | enthalpy above the lowest of these (eV) |
| --- | --- |
| C#C/C=C/[C@@H](F)C=O | 0.000 |
| C#C/C=C\[C@@H](F)C=O | 0.042 |

C12H21NO (±0.01 eV):

| isomer | enthalpy above the lowest of these (eV) |
| --- | --- |
| C1C[C@H]2CCC[C@@]2(CNC2COC2)C1 | 0.000 |
| C1C[C@H]2CCC[C@]2(CNC2COC2)C1 | 0.506 |

C15H19N4P (±0.04 eV):

| isomer | enthalpy above the lowest of these (eV) |
| --- | --- |
| CP(C)[C@@H]1CC[C@@H](/N=C/c2ccc3ncnnc3c2)C1 | 0.000 |
| CP(C)c1ccc(C[C@@H]2CCCc3nnncc32)cn1 | 0.283 |

C13H20OSi (±0.011 eV):

| isomer | enthalpy above the lowest of these (eV) |
| --- | --- |
| C[Si](C)(C)/C=C/OCCc1ccccc1 | 0.000 |
| C[Si](C)(C)/C=C\OCCc1ccccc1 | 0.062 |